Bonds broken and formed (computed, isolated molecules, 298.15 K, bond dissociation enthalpies in kJ/mol, ±2 kJ/mol)

CC(CS)CC=O + ClCl (chlorine) -> CC(Cl)CC=O + SCCl
Broken: C-C in CC(CS)CC=O 345.6, Cl-Cl in ClCl (chlorine) 242.0
Formed: C-Cl in CC(Cl)CC=O 353.6, C-Cl in SCCl 318.0
ΔH = 587.6 - 671.6 = -84.0 kJ/mol